# Calculated heats of reaction (isolated molecules, 298.15 K, ±0.6 kcal/mol)

reaction: type | reaction enthalpy (kcal/mol) | Gibbs energy of reaction (kcal/mol)
CC(N)(C#N)C(F)(F)F + water (O) = CC(N)(C(N)=O)C(F)(F)F: addition of water to the C≡N bond | -22.3 | -10.7
CC(N)(C#N)C(F)(F)F + methane (C) = hydrogen cyanide (C#N) + CC(C)(N)C(F)(F)F: exchange of groups with methane | 0.3 | 0.2
CC(N)(C#N)C(F)(F)F + chlorine (ClCl) = N#CC(N)(CCl)C(F)(F)F + hydrogen chloride (Cl): chlorination of a saturated carbon | -24.6 | -24.0
CC(N)(C#N)C(N)=O + water (O) = CC(N)(C(N)=O)C(N)=O: addition of water to the C≡N bond | -26.3 | -14.2
CC(N)(C#N)C(N)=O + water (O) = CC(N)(C#N)C(=O)O + ammonia (N): hydrolysis of the C(=O)-N bond | 4.4 | 4.4
CC(N)(C#N)C(N)=O + chlorine (ClCl) = N#CC(N)(CCl)C(N)=O + hydrogen chloride (Cl): chlorination of a saturated carbon | -26.4 | -25.7
CC(N)(C#N)C(N)=O + methane (C) = ethane (CC) + N#CC(N)C(N)=O: exchange of groups with methane | 6.7 | 5.5
CC(N)(C#N)C(N)=O + methane (C) = acetonitrile (CC#N) + CC(N)C(N)=O: exchange of groups with methane | -0.9 | -2.4
CC(N)(C#N)C1CC1 + methane (C) = hydrogen cyanide (C#N) + CC(C)(N)C1CC1: exchange of groups with methane | 9.1 | 8.9
CC(N)(C#N)C1CC1 + water (O) = CC(N)(C(N)=O)C1CC1: addition of water to the C≡N bond | -18.5 | -7.0
CC(N)(C#N)C1CC1 + chlorine (ClCl) = CC(N)(C#N)C1(Cl)CC1 + hydrogen chloride (Cl): chlorination of a saturated carbon | -27.3 | -26.5
CC(N)(C#N)C1CC1 + hydrogen ([H][H]) = CCCC(C)(N)C#N: opening of the three-membered ring with hydrogen | -35.5 | -28.0
CC(N)(C#N)C1CC1 + hydrogen ([H][H]) = CC(C)C(C)(N)C#N: opening of the three-membered ring with hydrogen | -36.7 | -28.6
CC(N)(C#N)C1CC1 + chlorine (ClCl) = CC(N)(C#N)C1CC1Cl + hydrogen chloride (Cl): chlorination of a saturated carbon | -27.3 | -27.0